# Computed geometry and vibrations (gas phase, Å, at the energy minimum)

## C[C@@H](CCC(C)(C)C)C(F)(F)F, C9H17F3

29
C[C@@H](CCC(C)(C)C)C(F)(F)F
H -0.147 1.193 2.177
F 2.743 -2.462 0.255
H -1.813 1.274 1.592
F 1.153 -3.255 1.474
C -1.266 2.600 -0.770
H -0.905 2.757 1.894
H 1.057 3.376 0.326
C -0.826 1.735 1.519
H -1.508 -2.141 -1.183
C -0.352 0.315 -0.507
C 0.529 -2.065 -0.478
H 1.474 2.289 -1.000
H -0.937 2.628 -1.811
C 1.510 -2.987 0.209
F 1.616 -4.164 -0.423
H -1.288 3.625 -0.396
C -0.331 1.737 0.074
H -1.279 -2.837 0.422
H -1.393 -0.016 -0.542
C 1.076 2.331 0.015
H 1.505 -0.347 0.356
H 0.934 -1.923 -1.483
H 1.767 1.805 0.674
H -0.008 0.366 -1.546
H -2.284 2.210 -0.747
C 0.486 -0.715 0.241
H 0.085 -0.870 1.244
C -0.837 -2.736 -0.569
H -0.761 -3.725 -1.016

Vibrational wavenumbers, cm⁻¹: 18, 54, 73, 103, 115, 202, 218, 231, 233, 265, 274, 280, 316, 337, 350, 409, 411, 441, 456, 503, 570, 591, 665, 759, 778, 818, 924, 938, 946, 953, 955, 960, 1029, 1042, 1049, 1086, 1122, 1133, 1167, 1212, 1230, 1240, 1288, 1291, 1306, 1319, 1350, 1373, 1396, 1402, 1404, 1420, 1426, 1431, 1483, 1487, 1493, 1494, 1506, 1512, 1514, 1516, 1521, 1525, 3006, 3022, 3025, 3030, 3046, 3052, 3055, 3058, 3097, 3098, 3099, 3103, 3104, 3111, 3113, 3133, 3144
Zero-point energy: 659.2 kJ/mol
Entropy at 298.15 K (vibrations below 60 cm^-1 counted as 60): 487.5 J/(mol K)
Rotational constants (GHz): 1.792, 0.402, 0.381

## CNC[C@@](O)(c1nccnn1)N(CNc1ccc[nH]1)C(=O)CBr, C13H18BrN7O2

41
CNC[C@@](O)(c1nccnn1)N(CNc1ccc[nH]1)C(=O)CBr
C 1.836 -1.438 1.536
N -1.244 2.674 0.550
C 2.836 -0.349 -1.614
N -3.512 0.776 0.770
H 0.206 -0.793 -2.355
H 4.865 -2.967 -1.399
H -1.119 4.712 0.846
C -0.647 1.659 -0.083
C -4.649 0.351 1.578
C 0.736 -0.443 1.244
Br 1.105 -2.949 2.529
H -5.543 0.874 1.247
C -0.073 -1.860 -0.649
C 2.009 -1.439 -1.761
H 0.942 4.926 -0.613
C -2.261 0.163 1.203
H -2.444 -0.901 1.361
C -0.677 3.854 0.356
H 2.436 -3.492 -1.860
N 2.782 -2.569 -1.672
N 0.942 2.939 -1.116
H 2.548 -0.957 2.194
C 0.444 3.980 -0.458
N 0.619 -1.594 -1.898
H -3.400 1.780 0.839
H -4.810 -0.717 1.438
H -1.083 -2.179 -0.874
N -0.162 -0.722 0.263
C 4.097 -2.220 -1.481
O -1.884 -0.054 -1.142
C -1.237 0.260 0.064
C 4.159 -0.850 -1.445
H -2.813 0.186 -0.960
H 2.328 -1.843 0.659
N 0.373 1.754 -0.931
H -1.848 0.588 2.118
H -4.510 0.538 2.647
O 0.656 0.580 1.912
H 0.433 -2.668 -0.130
H 5.053 -0.268 -1.303
H 2.512 0.676 -1.609

Vibrational wavenumbers, cm⁻¹: 18, 37, 48, 56, 64, 71, 78, 83, 97, 114, 130, 141, 157, 168, 214, 223, 252, 286, 307, 324, 338, 364, 380, 385, 388, 436, 445, 480, 521, 549, 576, 599, 632, 634, 642, 647, 670, 684, 700, 725, 771, 778, 800, 822, 831, 852, 880, 884, 895, 900, 909, 951, 968, 989, 999, 1024, 1039, 1048, 1059, 1075, 1084, 1099, 1105, 1120, 1130, 1137, 1148, 1174, 1182, 1188, 1206, 1235, 1252, 1274, 1274, 1300, 1330, 1343, 1372, 1390, 1398, 1436, 1441, 1454, 1457, 1460, 1464, 1482, 1484, 1501, 1504, 1506, 1508, 1525, 1531, 1570, 1603, 1622, 1699, 3000, 3048, 3087, 3103, 3118, 3130, 3135, 3172, 3182, 3212, 3213, 3250, 3271, 3277, 3518, 3539, 3561, 3677
Zero-point energy: 859.0 kJ/mol
Entropy at 298.15 K (vibrations below 60 cm^-1 counted as 60): 655.5 J/(mol K)
Rotational constants (GHz): 0.267, 0.182, 0.136

## CC[C@@H]1[C@@H](NN)CCCCC[C@@H]1F, C10H21FN2

34
CC[C@@H]1[C@@H](NN)CCCCC[C@@H]1F
C 1.537 -0.207 -1.376
H 1.588 -0.477 -2.435
C 0.060 2.287 2.327
H -0.833 1.939 2.846
H -1.687 2.509 -1.474
H 0.917 1.747 2.735
C 0.837 -2.531 -0.415
N 0.011 1.589 -1.916
C -0.165 -2.430 0.750
H 0.761 0.153 0.936
C -1.420 -1.572 0.545
H 2.285 0.574 -1.215
C -0.041 2.095 0.819
H -0.510 -3.444 0.952
H 2.215 -1.134 0.463
H 0.289 -2.630 -1.357
C 1.905 -1.435 -0.540
H 0.186 3.341 2.572
H 0.364 -2.114 1.655
H -0.928 2.608 0.449
C 0.155 0.380 -1.109
H -1.326 -0.014 2.013
H 0.472 1.439 -2.804
H 0.811 2.565 0.330
N -1.337 1.935 -2.229
H -0.584 -0.356 -1.453
H -1.750 -1.644 -0.492
H 1.367 -3.475 -0.280
C -1.296 -0.105 0.925
C -0.071 0.623 0.403
H 2.794 -1.874 -0.996
F -2.453 0.539 0.457
H -1.918 1.100 -2.233
H -2.234 -1.981 1.146

Vibrational wavenumbers, cm⁻¹: 49, 70, 90, 130, 137, 176, 193, 209, 236, 252, 276, 287, 300, 334, 354, 412, 454, 474, 507, 530, 568, 631, 721, 761, 782, 826, 844, 879, 912, 924, 946, 957, 1003, 1007, 1015, 1042, 1066, 1080, 1113, 1125, 1141, 1150, 1156, 1180, 1189, 1204, 1251, 1259, 1281, 1286, 1295, 1314, 1328, 1346, 1350, 1362, 1378, 1382, 1390, 1396, 1402, 1408, 1412, 1421, 1430, 1489, 1491, 1492, 1496, 1506, 1510, 1512, 1518, 1521, 1688, 2975, 3013, 3018, 3021, 3030, 3032, 3042, 3048, 3057, 3058, 3065, 3068, 3072, 3077, 3092, 3096, 3112, 3120, 3430, 3526, 3564
Zero-point energy: 820.2 kJ/mol
Entropy at 298.15 K (vibrations below 60 cm^-1 counted as 60): 484.2 J/(mol K)
Rotational constants (GHz): 0.866, 0.660, 0.563

## CC[C@@H]1[C@H](F)CCCCC[C@@H]1NN, C10H21FN2

34
CC[C@@H]1[C@H](F)CCCCC[C@@H]1NN
N 2.441 -1.858 -2.067
H 3.277 -1.737 -1.515
H 0.245 1.982 0.218
F -2.731 0.564 -1.099
H -1.158 -1.838 1.454
C -0.910 0.194 2.163
C 0.162 1.744 -0.844
C 0.961 -1.506 1.700
C -1.915 0.604 1.084
H -1.860 -1.040 -0.311
H 0.169 -1.749 -0.797
H 1.963 -2.688 -1.721
H 2.495 -1.001 0.327
H -0.774 2.596 -2.599
N 1.625 -0.704 -1.907
H -0.020 0.819 2.096
H -1.954 1.691 1.007
C -0.375 0.322 -1.025
C 0.686 -0.773 -0.779
H -2.914 0.278 1.380
H -0.632 -1.739 3.103
H 1.096 -0.622 -2.765
H 1.175 1.770 -1.247
H 1.606 -1.294 2.557
H 1.102 -2.564 1.468
H -0.232 3.790 -1.421
C -0.495 -1.285 2.121
H 1.567 0.378 0.812
H -1.695 2.847 -1.127
C 1.476 -0.669 0.528
C -1.694 0.039 -0.309
H -0.645 0.213 -2.083
C -0.686 2.806 -1.533
H -1.359 0.429 3.128

Vibrational wavenumbers, cm⁻¹: 70, 85, 107, 127, 153, 185, 206, 220, 233, 275, 284, 301, 336, 346, 361, 367, 417, 458, 508, 536, 585, 660, 723, 780, 800, 831, 850, 860, 882, 936, 961, 977, 986, 1013, 1022, 1041, 1057, 1077, 1083, 1121, 1130, 1152, 1164, 1175, 1201, 1212, 1222, 1246, 1279, 1290, 1302, 1315, 1320, 1336, 1346, 1356, 1361, 1377, 1393, 1400, 1403, 1412, 1423, 1426, 1438, 1486, 1492, 1495, 1506, 1509, 1516, 1518, 1522, 1524, 1681, 2893, 2993, 3021, 3040, 3042, 3043, 3047, 3053, 3056, 3061, 3063, 3081, 3087, 3090, 3097, 3106, 3112, 3130, 3422, 3519, 3573
Zero-point energy: 821.1 kJ/mol
Entropy at 298.15 K (vibrations below 60 cm^-1 counted as 60): 477.2 J/(mol K)
Rotational constants (GHz): 0.853, 0.685, 0.475

## CC[C@H]1[C@@H](NN)CCCCC[C@@H]1F, C10H21FN2

34
CC[C@H]1[C@@H](NN)CCCCC[C@@H]1F
C -0.524 0.076 2.607
H 1.589 -0.943 -1.061
C 1.839 0.442 1.500
H -0.919 0.197 3.617
H 1.350 1.885 -0.039
H 0.605 -0.104 -2.914
H -0.130 -1.171 0.472
H 1.926 -0.647 1.571
C -0.374 -0.506 -0.361
H 1.212 0.945 3.467
C -1.197 0.650 0.224
H 0.491 1.963 2.253
H 0.447 -2.410 -2.346
C -0.459 -2.622 -1.779
H -0.873 1.502 -2.391
H 2.784 0.834 1.881
H -2.129 -1.618 -0.880
C -1.181 -1.351 -1.348
H -0.169 -3.218 -0.912
C 0.750 0.924 2.479
H 0.405 2.317 -3.026
C -1.665 0.399 1.637
H 2.768 0.938 -0.373
C 1.756 0.875 0.030
N 0.105 1.739 -2.256
H -2.387 -0.421 1.631
H -1.447 -0.758 -2.225
H -1.102 -3.237 -2.407
F -2.331 0.898 -0.570
H -0.248 -0.977 2.526
C 0.985 -0.043 -0.920
H -2.196 1.291 1.976
H -0.626 1.574 0.182
N 0.942 0.578 -2.244

Vibrational wavenumbers, cm⁻¹: 80, 105, 120, 132, 150, 192, 204, 218, 248, 276, 294, 315, 330, 338, 354, 388, 442, 491, 507, 515, 578, 691, 708, 759, 790, 806, 827, 879, 903, 922, 939, 962, 982, 996, 1032, 1036, 1059, 1072, 1095, 1122, 1123, 1155, 1157, 1166, 1184, 1205, 1250, 1253, 1278, 1282, 1299, 1320, 1326, 1338, 1356, 1361, 1368, 1379, 1388, 1392, 1397, 1403, 1420, 1423, 1438, 1489, 1492, 1496, 1498, 1501, 1511, 1512, 1515, 1517, 1678, 3012, 3020, 3027, 3030, 3034, 3036, 3040, 3046, 3048, 3065, 3066, 3073, 3078, 3086, 3093, 3107, 3114, 3129, 3451, 3473, 3587
Zero-point energy: 821.5 kJ/mol
Entropy at 298.15 K (vibrations below 60 cm^-1 counted as 60): 471.1 J/(mol K)
Rotational constants (GHz): 0.905, 0.662, 0.574